Conformers, calculated (isolated molecules, atoms numbered as in the SMILES, hydrogens last, ±0.004 eV)

C[C@H]1CC[C@](C(=O)c2cc(O)c3nscc3n2)([C@@H](C)C#CCN)C1

conformer,shape,relative energy (eV)
1,C4-C5-C6-O7 3°; C5-C6-C8-C9 169°; C9-C10-O11-H34 -180°; C4-C5-C18-C19 -60°; C21-C22-N23-H42 -58°,0.000
2,C4-C5-C6-O7 4°; C5-C6-C8-C9 157°; C9-C10-O11-H34 -180°; C4-C5-C18-C19 -54°; C21-C22-N23-H42 -171°,0.026
3,C4-C5-C6-O7 12°; C5-C6-C8-C9 146°; C9-C10-O11-H34 179°; C4-C5-C18-C19 -54°; C21-C22-N23-H42 60°,0.039
4,C4-C5-C6-O7 113°; C5-C6-C8-C9 -179°; C9-C10-O11-H34 -180°; C4-C5-C18-C19 171°; C21-C22-N23-H42 60°,0.040
5,C4-C5-C6-O7 -144°; C5-C6-C8-C9 -154°; C9-C10-O11-H34 -179°; C4-C5-C18-C19 -65°; C21-C22-N23-H42 -58°,0.070

C[C@H]1CC[C@@](C(=O)c2cc(O)c3nscc3n2)([C@H](C)C#CCN)C1

conformer,shape,relative energy (eV)
1,C4-C5-C6-O7 -107°; C5-C6-C8-C9 170°; C9-C10-O11-H34 180°; C4-C5-C18-C19 -179°; C21-C22-N23-H42 58°,0.000
2,C4-C5-C6-O7 -112°; C5-C6-C8-C9 -180°; C9-C10-O11-H34 -180°; C4-C5-C18-C19 -179°; C21-C22-N23-H42 -58°,0.007
3,C4-C5-C6-O7 -112°; C5-C6-C8-C9 -180°; C9-C10-O11-H34 -180°; C4-C5-C18-C19 -179°; C21-C22-N23-H42 57°,0.009
4,C4-C5-C6-O7 -8°; C5-C6-C8-C9 -154°; C9-C10-O11-H34 -180°; C4-C5-C18-C19 49°; C21-C22-N23-H42 54°,0.020
5,C4-C5-C6-O7 -10°; C5-C6-C8-C9 -148°; C9-C10-O11-H34 -179°; C4-C5-C18-C19 52°; C21-C22-N23-H42 -177°,0.088

CC(C)[C@H]1CCC[C@](S)(OC(=O)N[C@H]2CC[C@@H](NN)C2)[C@H]1CCO

conformer,shape,relative energy (eV)
1,C1-C2-C4-C5 165°; C7-C8-S9-H39 -57°; C7-C8-O10-C11 61°; C8-O10-C11-O12 4°; O10-C11-N13-C14 -2°; C2 on C4 equatorial; S9 on C8 equatorial; O10 on C8 axial; C22 on C21 axial,0.000
2,C1-C2-C4-C5 -36°; C7-C8-S9-H39 4°; C7-C8-O10-C11 174°; C8-O10-C11-O12 0°; O10-C11-N13-C14 166°; C2 on C4 equatorial; S9 on C8 equatorial; O10 on C8 axial; C22 on C21 axial,0.091
3,C1-C2-C4-C5 54°; C7-C8-S9-H39 -58°; C7-C8-O10-C11 58°; C8-O10-C11-O12 5°; O10-C11-N13-C14 -173°; C2 on C4 equatorial; S9 on C8 equatorial; O10 on C8 axial; C22 on C21 axial,0.127
4,C1-C2-C4-C5 -58°; C7-C8-S9-H39 -179°; C7-C8-O10-C11 -179°; C8-O10-C11-O12 -6°; O10-C11-N13-C14 177°; C2 on C4 equatorial; S9 on C8 equatorial; O10 on C8 axial; C22 on C21 axial; hydrogen bond N19-H···O12 2.18 Å,0.202
5,C1-C2-C4-C5 87°; C7-C8-S9-H39 -55°; C7-C8-O10-C11 62°; C8-O10-C11-O12 -1°; O10-C11-N13-C14 -173°; C2 on C4 equatorial; S9 on C8 equatorial; O10 on C8 axial; C22 on C21 axial,0.283